Computed conformers (gas phase, atoms numbered as in the SMILES, hydrogens last, from a machine-learned potential, ±0.4 kJ/mol):

**C=CCc1nccc(N)n1**

conformer: shape | ΔE (kJ/mol)
- 1: C1-C2-C3-C4 -119°; C2-C3-C4-N5 -78°; C7-C8-N9-H18 22° | 0.0
- 2: C1-C2-C3-C4 -118°; C2-C3-C4-N5 108°; C7-C8-N9-H18 166° | 0.1
- 3: C1-C2-C3-C4 -1°; C2-C3-C4-N5 91°; C7-C8-N9-H18 -22° | 2.9
- 4: C1-C2-C3-C4 0°; C2-C3-C4-N5 -91°; C7-C8-N9-H18 -22° | 3.0

**CNc1cnc2c(c1S(C)(=O)=O)CCCN2C(C)(C)C**

- 1: C1-N2-C3-C4 15°; C7-C8-S9-C10 71°; C15-N16-C17-C18 80°; hydrogen bond N2-H···O12 1.86 Å | 0.0
- 2: C1-N2-C3-C4 -11°; C7-C8-S9-C10 -105°; C15-N16-C17-C18 -94°; hydrogen bond N2-H···O12 1.93 Å | 0.0
- 3: C1-N2-C3-C4 11°; C7-C8-S9-C10 107°; C15-N16-C17-C18 91°; hydrogen bond N2-H···O11 1.94 Å | 0.3
- 4: C1-N2-C3-C4 -11°; C7-C8-S9-C10 -110°; C15-N16-C17-C18 -145°; hydrogen bond N2-H···O12 1.97 Å | 0.7

**CC(C)(C)[C@H]1CO[C@@H](P(C)(C)=O)C1**

- 1: C1-C2-C5-C6 59°; O7-C8-P9-C10 52° | 0.0
- 2: C1-C2-C5-C6 58°; O7-C8-P9-C10 164° | 14.2

**CC(C)[C@H](N)C(=O)OCCO**

- 1: C1-C2-C4-N5 -65°; C2-C4-N5-H20 -71°; C2-C4-C6-O7 72°; C4-C6-O8-C9 -179°; C6-O8-C9-C10 -77°; hydrogen bond O11-H···O7 1.92 Å | 0.0
- 2: C1-C2-C4-N5 -60°; C2-C4-N5-H20 -145°; C2-C4-C6-O7 130°; C4-C6-O8-C9 -175°; C6-O8-C9-C10 -71°; hydrogen bond O11-H···O7 1.93 Å | 1.7
- 3: C1-C2-C4-N5 -168°; C2-C4-N5-H20 -78°; C2-C4-C6-O7 95°; C4-C6-O8-C9 -179°; C6-O8-C9-C10 -71°; hydrogen bond O11-H···O7 1.91 Å | 2.6
- 4: C1-C2-C4-N5 -65°; C2-C4-N5-H20 -69°; C2-C4-C6-O7 -113°; C4-C6-O8-C9 -176°; C6-O8-C9-C10 -72°; hydrogen bond O11-H···O7 1.91 Å | 3.2
- 5: C1-C2-C4-N5 58°; C2-C4-N5-H20 41°; C2-C4-C6-O7 99°; C4-C6-O8-C9 177°; C6-O8-C9-C10 86° | 6.2

**CC(=O)c1nc(O)nnc1O**

- 1: C1-C2-C4-N5 0°; N5-C6-O7-H15 180°; N9-C10-O11-H16 -180°; hydrogen bond O11-H···O3 1.77 Å | 0.0
- 2: C1-C2-C4-N5 0°; N5-C6-O7-H15 0°; N9-C10-O11-H16 179°; hydrogen bond O11-H···O3 1.78 Å | 7.8
- 3: C1-C2-C4-N5 0°; N5-C6-O7-H15 -180°; N9-C10-O11-H16 0° | 21.5
- 4: C1-C2-C4-N5 1°; N5-C6-O7-H15 0°; N9-C10-O11-H16 0° | 27.6
- 5: C1-C2-C4-N5 142°; N5-C6-O7-H15 180°; N9-C10-O11-H16 1° | 30.5

**CC(=O)[C@@H]1C=C[C@H](C=O)C=C1**

- 1: C1-C2-C4-C5 74°; C6-C7-C8-O9 119° | 0.0
- 2: C1-C2-C4-C5 -155°; C6-C7-C8-O9 123° | 0.6
- 3: C1-C2-C4-C5 49°; C6-C7-C8-O9 -4° | 1.1
- 4: C1-C2-C4-C5 66°; C6-C7-C8-O9 -120° | 1.1
- 5: C1-C2-C4-C5 -47°; C6-C7-C8-O9 6° | 5.9